**Tautomers, computed (gas phase, 298.15 K, ±2 kJ/mol)**

| tautomer A | tautomer B | ΔH (A to B) (kJ/mol) | ΔG (A to B) (kJ/mol) |
| --- | --- | --- | --- |
| NCC=CC([SiH3])=CO | NCC=CC([SiH3])C=O | -15.2 | -17.2 |
| N=C1C=CC(=CCCC=O)C=C1 | Nc1ccc(C=CCC=O)cc1 | -72.7 | -75.7 |
| N=C1C=CC(=CCC=CO)C=C1 | Nc1ccc(C=CCC=O)cc1 | -108.8 | -112.4 |
| Nc1ccc(C=CC=CO)cc1 | Nc1ccc(C=CCC=O)cc1 | -13.4 | -15.4 |
| OC=C(C=CBr)c1ccco1 | O=CC(C=CBr)c1ccco1 | 0.1 | -3.4 |